Reaction energies (calculated, gas phase, 298.15 K, ±0.8 kcal/mol):

reaction: type | ΔH (kcal/mol)
CC(=O)NCS(=O)(=O)NCN(C)C + chlorine (ClCl) ⇌ CC(=O)NCS(=O)(=O)NCN(C)CCl + hydrogen chloride (Cl): chlorination of a saturated carbon | -33.2
CC(=O)NCS(=O)(=O)NCN(C)C + methane (C) ⇌ ethane (CC) + CN(C)CNS(=O)(=O)CNC=O: exchange of groups with methane | 10.0
CC(=O)NCS(=O)(=O)NCN(C)C + water (O) ⇌ acetic acid (CC(=O)O) + CN(C)CNS(=O)(=O)CN: hydrolysis of the C(=O)-N bond | 4.4
CC(=O)NCS(=O)(=O)NCN(C)C + chlorine (ClCl) ⇌ CC(=O)NC(Cl)S(=O)(=O)NCN(C)C + hydrogen chloride (Cl): chlorination of a saturated carbon | -27.5
CC(=O)NCS(=O)(=O)NCS(C)(=O)=O + water (O) ⇌ acetic acid (CC(=O)O) + CS(=O)(=O)CNS(=O)(=O)CN: hydrolysis of the C(=O)-N bond | 4.7
CC(=O)NCS(=O)(=O)NCS(C)(=O)=O + chlorine (ClCl) ⇌ CC(=O)NC(Cl)S(=O)(=O)NCS(C)(=O)=O + hydrogen chloride (Cl): chlorination of a saturated carbon | -23.3
CC(=O)NCS(=O)(=O)NCS(C)(=O)=O + chlorine (ClCl) ⇌ CC(=O)NCS(=O)(=O)NCS(=O)(=O)CCl + hydrogen chloride (Cl): chlorination of a saturated carbon | -23.5
CC(=O)NCS(=O)(=O)NCS(C)(=O)=O + methane (C) ⇌ ethane (CC) + CS(=O)(=O)CNS(=O)(=O)CNC=O: exchange of groups with methane | 9.8
CC(=O)NCS(=O)(=O)NCc1ccccc1 + nitric acid (O[N+](=O)[O-]) ⇌ CC(=O)NCS(=O)(=O)NCc1ccccc1[N+](=O)[O-] + water (O): nitration of the aromatic ring with nitric acid | -26.7
CC(=O)NCS(=O)(=O)NCc1ccccc1 + chlorine (ClCl) ⇌ CC(=O)NCS(=O)(=O)NC(Cl)c1ccccc1 + hydrogen chloride (Cl): chlorination of a saturated carbon | -28.2
CC(=O)NCS(=O)(=O)NCc1ccccc1 + water (O) ⇌ acetic acid (CC(=O)O) + NCS(=O)(=O)NCc1ccccc1: hydrolysis of the C(=O)-N bond | 5.1
CC(=O)NCS(=O)(=O)NCc1ccccc1 + nitric acid (O[N+](=O)[O-]) ⇌ CC(=O)NCS(=O)(=O)NCc1ccc([N+](=O)[O-])cc1 + water (O): nitration of the aromatic ring with nitric acid | -30.0
CC(=O)OCNS(=O)(=O)CC#N + chlorine (ClCl) ⇌ CC(=O)OC(Cl)NS(=O)(=O)CC#N + hydrogen chloride (Cl): chlorination of a saturated carbon | -25.0
CC(=O)OCNS(=O)(=O)CC#N + chlorine (ClCl) ⇌ N#CCS(=O)(=O)NCOC(=O)CCl + hydrogen chloride (Cl): chlorination of a saturated carbon | -21.2
CC(=O)OCNS(=O)(=O)CC#N + methane (C) ⇌ acetonitrile (CC#N) + CC(=O)OCNS(C)(=O)=O: exchange of groups with methane | -1.7
CC(=O)OCNS(=O)(=O)CC#N + methane (C) ⇌ ethane (CC) + N#CCS(=O)(=O)NCOC=O: exchange of groups with methane | 12.8